## Bond strengths (computed, gas phase, 298.15 K, machine-learned potential, ±1.8 kJ/mol)

### C=COCN(C)C

bond	radicals formed	bond dissociation enthalpy (kJ/mol)
C-O	C=C[O] + [CH2]N(C)C	258.1
C-N	C=COC[N]C + [CH3] (methyl radical)	341.8
C-N	[CH2]OC=C + C[N]C	345.0
C-H	[CH2]N(C)COC=C + [H] (hydrogen atom)	393.1
C-H	C=CO[CH]N(C)C + [H] (hydrogen atom)	396.3
C-O	[CH]=C (vinyl radical) + CN(C)C[O]	420.3
C-H	C=[C]OCN(C)C + [H] (hydrogen atom)	454.9
C-H	[CH]=COCN(C)C + [H] (hydrogen atom)	470.9

### C=COCNC(C)=O

bond	radicals formed	bond dissociation enthalpy (kJ/mol)
C-O	C=C[O] + [CH2]NC(C)=O	258.0
C-C	C=COCN[C]=O + [CH3] (methyl radical)	372.2
C-H	C=CO[CH]NC(C)=O + [H] (hydrogen atom)	399.5
C-N	C=COC[NH] + C[C]=O (acetyl radical)	401.6
C-N	[CH2]OC=C + CC([NH])=O	404.3
C-H	[CH2]C(=O)NCOC=C + [H] (hydrogen atom)	412.0
C-O	[CH]=C (vinyl radical) + CC(=O)NC[O]	420.3
N-H	C=COC[N]C(C)=O + [H] (hydrogen atom)	457.3
C-H	C=[C]OCNC(C)=O + [H] (hydrogen atom)	458.8
C-H	[CH]=COCNC(C)=O + [H] (hydrogen atom)	474.7

### C=COCO

bond	radicals formed	bond dissociation enthalpy (kJ/mol)
C-O	C=C[O] + [CH2]O	283.6
C-H	C=CO[CH]O + [H] (hydrogen atom)	403.8
C-O	[CH2]OC=C + [OH] (hydroxyl radical)	410.0
C-O	[CH]=C (vinyl radical) + [O]CO	411.3
O-H	C=COC[O] + [H] (hydrogen atom)	440.3
C-H	C=[C]OCO + [H] (hydrogen atom)	455.8
C-H	[CH]=COCO + [H] (hydrogen atom)	470.2

### C=COCOC

bond	radicals formed	bond dissociation enthalpy (kJ/mol)
C-O	C=C[O] + [CH2]OC	281.8
C-O	C=COC[O] + [CH3] (methyl radical)	349.5
C-O	[CH2]OC=C + C[O] (methoxy radical)	373.1
C-H	[CH2]OCOC=C + [H] (hydrogen atom)	408.0
C-H	C=CO[CH]OC + [H] (hydrogen atom)	411.5
C-O	[CH]=C (vinyl radical) + COC[O]	413.6
C-H	C=[C]OCOC + [H] (hydrogen atom)	460.0
C-H	[CH]=COCOC + [H] (hydrogen atom)	474.6

### C=COCOC(F)(F)F

bond	radicals formed	bond dissociation enthalpy (kJ/mol)
C-O	C=C[O] + [CH2]OC(F)(F)F	285.6
C-O	[CH]=C (vinyl radical) + [O]COC(F)(F)F	413.6
C-O	[CH2]OC=C + [O]C(F)(F)F	414.5
C-H	C=CO[CH]OC(F)(F)F + [H] (hydrogen atom)	419.3
C-O	C=COC[O] + F[C](F)F	424.4
C-H	C=[C]OCOC(F)(F)F + [H] (hydrogen atom)	461.3
C-H	[CH]=COCOC(F)(F)F + [H] (hydrogen atom)	474.0
C-F	C=COCO[C](F)F + [F] (fluorine atom)	533.7

### C=COCP(C)C

bond	radicals formed	bond dissociation enthalpy (kJ/mol)
C-O	C=C[O] + [CH2]P(C)C	247.4
C-P	[CH2]OC=C + C[P]C	294.1
C-P	C=COC[P]C + [CH3] (methyl radical)	316.8
C-O	[CH]=C (vinyl radical) + CP(C)C[O]	390.3
C-H	C=CO[CH]P(C)C + [H] (hydrogen atom)	394.9
C-H	[CH2]P(C)COC=C + [H] (hydrogen atom)	412.3
C-H	C=[C]OCP(C)C + [H] (hydrogen atom)	459.9
C-H	[CH]=COCP(C)C + [H] (hydrogen atom)	472.5

### C=COCS

bond	radicals formed	bond dissociation enthalpy (kJ/mol)
C-O	C=C[O] + [CH2]S	244.9
C-S	[CH2]OC=C + [SH] (sulfanyl radical)	303.2
S-H	C=COC[S] + [H] (hydrogen atom)	362.6
C-H	C=CO[CH]S + [H] (hydrogen atom)	394.5
C-O	[CH]=C (vinyl radical) + [O]CS	415.0
C-H	C=[C]OCS + [H] (hydrogen atom)	455.4
C-H	[CH]=COCS + [H] (hydrogen atom)	468.6

### C=COCS(C)(=O)=O

bond	radicals formed	bond dissociation enthalpy (kJ/mol)
C-O	C=C[O] + [CH2]S(C)(=O)=O	268.6
C-S	[CH2]OC=C + C[S](=O)=O	277.0
C-S	C=COC[S](=O)=O + [CH3] (methyl radical)	297.4
C-H	C=CO[CH]S(C)(=O)=O + [H] (hydrogen atom)	406.5
C-O	[CH]=C (vinyl radical) + CS(=O)(=O)C[O]	421.8
C-H	[CH2]S(=O)(=O)COC=C + [H] (hydrogen atom)	438.6
C-H	C=[C]OCS(C)(=O)=O + [H] (hydrogen atom)	463.9
C-H	[CH]=COCS(C)(=O)=O + [H] (hydrogen atom)	474.9